Conformers, computed (isolated molecules, atoms numbered as in the SMILES, hydrogens last, ±0.1 kcal/mol):

CCOB(O)CC(C)(C)C[P@@](C)[C@@H]1Cc2ccnnc2N1:

conformer  shape                                                                                   ΔE (kcal/mol)
1          C1-C2-O3-B4 174°; C2-O3-B4-O5 2°; O3-B4-O5-H27 -7°; O3-B4-C6-C7 16°; B4-C6-C7-C8 178°   0.00
2          C1-C2-O3-B4 89°; C2-O3-B4-O5 1°; O3-B4-O5-H27 178°; O3-B4-C6-C7 104°; B4-C6-C7-C8 64°   1.13
3          C1-C2-O3-B4 -173°; C2-O3-B4-O5 0°; O3-B4-O5-H27 179°; O3-B4-C6-C7 1°; B4-C6-C7-C8 -60°  1.22
4          C1-C2-O3-B4 180°; C2-O3-B4-O5 0°; O3-B4-O5-H27 1°; O3-B4-C6-C7 166°; B4-C6-C7-C8 -176°  1.91
5          C1-C2-O3-B4 178°; C2-O3-B4-O5 -1°; O3-B4-O5-H27 0°; O3-B4-C6-C7 -86°; B4-C6-C7-C8 66°   2.66

CP(C)[C@@H]1CCCC[C@H]2CCCN[C@@H]21:

conformer  shape                                                         ΔE (kcal/mol)
1          C1-P2-C4-C5 -172°; C8 on C9 equatorial; C4 on C14 equatorial  0.00
2          C1-P2-C4-C5 -57°; C8 on C9 equatorial; C4 on C14 equatorial   0.28
3          C1-P2-C4-C5 -42°; C8 on C9 equatorial; C4 on C14 equatorial   1.93
4          C1-P2-C4-C5 -175°                                             2.26
5          C1-P2-C4-C5 108°; C8 on C9 equatorial; C4 on C14 equatorial   2.39